# Computed bond lengths and angles (isolated molecules, atoms numbered as in the SMILES, hydrogens last)

## COCCC(=O)/C=C(\O)S(C)(=O)=O

bond,length (Å)
C1-O2,1.410
O2-C3,1.410
C3-C4,1.513
C4-C5,1.509
C5=O6,1.235
C5-C7,1.455
C7=C8,1.351
C8-O9,1.321
C8-S10,1.789
S10-C11,1.761
S10=O12,1.430
S10=O13,1.429
C1-H14,1.086
C1-H15,1.094
C1-H16,1.094
C3-H17,1.095
C3-H18,1.095
C4-H19,1.092
C4-H20,1.088
C7-H21,1.077
O9-H22,0.996
C11-H23,1.086
C11-H24,1.088
C11-H25,1.086

angle,value (degrees)
C1-O2-C3,111.6
O2-C3-C4,107.2
C3-C4-C5,110.5
C4-C5-O6,119.7
C4-C5-C7,119.3
O6-C5-C7,121.0
C5-C7-C8,118.8
C7-C8-O9,126.0
C7-C8-S10,120.6
O9-C8-S10,113.4
C8-S10-C11,101.9
C8-S10-O12,107.0
C8-S10-O13,107.5
C11-S10-O12,109.3

## O=C1OC[C@@H]1[N+](=O)[O-]

bond,length (Å)
O1=C2,1.180
C2-O3,1.360
O3-C4,1.466
C4-C5,1.522
C5-N6,1.487
N6=O7,1.218
N6-O8,1.220
C5-C2,1.541
C4-H9,1.084
C4-H10,1.084
C5-H11,1.082

angle,value (degrees)
O1-C2-O3,129.7
O1-C2-C5,136.7
O3-C2-C5,93.6
C2-O3-C4,92.4
O3-C4-C5,90.3
C4-C5-N6,116.6
C4-C5-C2,83.6
N6-C5-C2,112.9
C5-N6-O7,116.7
C5-N6-O8,117.1
O7-N6-O8,126.2

## C=C[C@@H](Cl)C[C@H](C=C)OC(C)=O

bond,length (Å)
C1=C2,1.331
C2-C3,1.490
C3-Cl4,1.807
C3-C5,1.519
C5-C6,1.524
C6-C7,1.493
C7=C8,1.331
C6-O9,1.446
O9-C10,1.348
C10-C11,1.500
C10=O12,1.203
C1-H13,1.082
C1-H14,1.080
C2-H15,1.084
C3-H16,1.088
C5-H17,1.091
C5-H18,1.093
C6-H19,1.088
C7-H20,1.084
C8-H21,1.082
C8-H22,1.080
C11-H23,1.088
C11-H24,1.084
C11-H25,1.088

angle,value (degrees)
C1-C2-C3,123.0
C2-C3-Cl4,108.5
C2-C3-C5,112.2
Cl4-C3-C5,109.6
C3-C5-C6,113.9
C5-C6-C7,112.8
C5-C6-O9,108.2
C7-C6-O9,106.2
C6-C7-C8,123.0
C6-O9-C10,116.0
O9-C10-C11,110.7
O9-C10-O12,123.8
C11-C10-O12,125.5

## CCC(=N)C1CC1

bond,length (Å)
C1-C2,1.528
C2-C3,1.507
C3=N4,1.277
C3-C5,1.485
C5-C6,1.513
C6-C7,1.490
C7-C5,1.508
C1-H8,1.089
C1-H9,1.088
C1-H10,1.089
C2-H11,1.093
C2-H12,1.090
N4-H13,1.018
C5-H14,1.080
C6-H15,1.079
C6-H16,1.079
C7-H17,1.079
C7-H18,1.079

angle,value (degrees)
C1-C2-C3,111.7
C2-C3-N4,124.9
C2-C3-C5,115.9
N4-C3-C5,119.1
C3-C5-C6,118.1
C3-C5-C7,118.5
C6-C5-C7,59.1
C5-C6-C7,60.3
C6-C7-C5,60.6